## Conformers of C/N=C(\Cc1ccc(C#N)cc1)C(C)=O, calculated (gas phase, atoms numbered as in the SMILES, hydrogens last, from a machine-learned potential, ±0.1 kcal/mol)

conformer: shape | ΔE (kcal/mol)
- 1: N2-C3-C4-C5 83°; C3-C4-C5-C6 74°; N2-C3-C13-C14 2° | 0.00
- 2: N2-C3-C4-C5 82°; C3-C4-C5-C6 70°; N2-C3-C13-C14 5° | 0.06